Conformers, calculated (isolated molecules, atoms numbered as in the SMILES, hydrogens last, ±0.4 kJ/mol)

**O=S(=O)(Nc1cn(C#Cc2nnn[nH]2)cn1)c1ncns1**

conformer: shape, ΔE (kJ/mol)
1: O1-S2-N4-C5 48°; S2-N4-C5-C6 -41°; O1-S2-C17-N18 -175°, 0.0
2: O1-S2-N4-C5 47°; S2-N4-C5-C6 -41°; O1-S2-C17-N18 -48°, 1.7
3: O1-S2-N4-C5 -47°; S2-N4-C5-C6 43°; O1-S2-C17-N18 45°, 1.7
4: O1-S2-N4-C5 180°; S2-N4-C5-C6 42°; O1-S2-C17-N18 180°, 2.1

**O=S(=O)(Nc1cn[nH]c1)[C@@H]1C[C@@H]2CCN[C@@H]2C1**

1: O1-S2-N4-C5 151°; S2-N4-C5-C6 163°; O1-S2-C10-C11 160°; hydrogen bond N4-H···N15 1.99 Å, 0.0
2: O1-S2-N4-C5 -174°; S2-N4-C5-C6 121°; O1-S2-C10-C11 54°; hydrogen bond N15-H···O1 2.27 Å, 6.2
3: O1-S2-N4-C5 175°; S2-N4-C5-C6 -122°; O1-S2-C10-C11 63°, 7.4
4: O1-S2-N4-C5 25°; S2-N4-C5-C6 134°; O1-S2-C10-C11 66°; hydrogen bond N15-H···O1 2.23 Å, 9.2
5: O1-S2-N4-C5 173°; S2-N4-C5-C6 61°; O1-S2-C10-C11 68°; hydrogen bond N15-H···O1 2.29 Å, 11.0